Isomers of C13H20N4O, computed (isolated molecules, 298.15 K, from a machine-learned potential, ±0.012 eV):

isomer: ΔH relative to the lowest isomer listed (eV)
- O[C@@H](c1nccnn1)[C@]12CCCC[C@H]1NCCC2: 0.017
- O[C@@H](c1nccnn1)[C@]12CCCC[C@@H]1NCCC2: 0.063
- O[C@@H](c1nccnn1)[C@@]12CCCC[C@@H]1NCCC2: 0.000
- O[C@@H](c1nccnn1)[C@@]12CCCC[C@H]1NCCC2: 0.055